A distorted molecule: calculated positions (pm) and forces (nN, ±0.014); atoms in the order of the SMILES, hydrogens last

# COc1ccc(C(=O)CCC(=O)SC)cc1

Energy above the relaxed shape: 1117 zJ

30
positions, forces
C 240.0 248.9 459.7 -16.669 3.973 -8.628
O 138.7 146.9 443.1 0.922 -0.259 -1.833
C 117.4 98.0 314.1 1.392 3.374 2.849
C 182.1 148.8 194.8 7.171 10.920 27.241
C 148.4 94.4 97.9 -5.094 -13.993 -35.699
C 51.3 -8.9 58.2 0.172 2.794 15.008
C 26.7 -76.0 -58.7 -0.449 -1.002 -11.741
O 77.2 -50.5 -174.4 0.102 0.527 5.412
C -83.0 -180.7 -71.7 2.123 -1.507 0.708
C -102.6 -233.2 -215.2 0.551 4.901 -0.967
C -173.6 -119.2 -305.0 -2.181 3.585 8.181
O -244.1 -26.2 -245.3 4.184 -6.190 -4.312
S -138.5 -120.9 -470.0 2.065 -4.104 0.245
C -231.8 9.3 -514.8 -8.087 -2.585 -9.319
C -9.3 -52.1 187.7 -1.560 -4.242 -9.274
C 25.6 -1.2 306.0 -2.091 -0.627 5.464
H 247.8 270.8 551.7 -0.108 3.037 10.504
H 216.0 335.8 383.1 -0.173 -1.509 3.506
H 320.0 225.4 425.5 15.797 -6.130 -6.090
H 264.7 216.5 225.3 -0.856 -0.549 -2.406
H 198.6 100.0 -13.8 -0.395 1.821 4.379
H -166.0 -145.0 -17.3 -2.501 0.786 -0.239
H -51.9 -262.8 -8.5 0.364 -1.081 0.137
H -5.4 -259.8 -259.6 -0.452 0.641 0.213
H -159.3 -320.6 -220.3 -2.067 -2.070 0.353
H -233.7 16.4 -631.8 0.724 -0.404 3.070
H -197.9 93.8 -483.7 3.655 8.419 3.405
H -341.7 10.3 -495.8 1.361 -1.022 0.744
H -77.7 -141.0 175.3 0.853 1.909 1.300
H -24.2 -34.9 402.3 1.242 0.587 -2.214